Computed tautomers (gas phase, 298.15 K, from a machine-learned potential, ±0.5 kcal/mol)

tautomer A,tautomer B,ΔH (A to B) (kcal/mol),ΔG (A to B) (kcal/mol)
C=C(O)C1C=CCS1(=O)=O,CC(=O)C1=CCCS1(=O)=O,-11.6,-12.7
C=C(O)C1=CCCS1(=O)=O,CC(=O)C1=CCCS1(=O)=O,-10.3,-10.9
CC(=O)C1C=CCS1(=O)=O,CC(=O)C1=CCCS1(=O)=O,-2.0,-2.0
CC(O)=C1C=CCS1(=O)=O,CC(=O)C1=CCCS1(=O)=O,-4.5,-5.4